Reaction enthalpies from bond strengths, calculated (isolated molecules, 298.15 K, bond dissociation enthalpies in kcal/mol, from a machine-learned potential, ±0.5 kcal/mol):

CC#CC1CCCO1 + OO → CC#CO + OC1CCCO1
Broken: C-C in CC#CC1CCCO1 117.4, O-O in OO 50.1
Formed: C-O in CC#CO 120.5, C-O in OC1CCCO1 98.8
ΔH = 167.5 - 219.3 = -51.8 kcal/mol

CN(C)C1CCCO1 + [H][H] → C1CCOC1 + CNC
Broken: C-N in CN(C)C1CCCO1 79.4, H-H in [H][H] 104.1
Formed: C-H in C1CCOC1 93.3, N-H in CNC 93.8
ΔH = 183.5 - 187.1 = -3.6 kcal/mol